# Bond lengths and angles, calculated (isolated molecules, atoms numbered as in the SMILES, hydrogens last)

## CP(C)C(=O)CCC(=O)CC(=O)O

bond: length (Å)
- C1-P2: 1.840
- P2-C3: 1.828
- P2-C4: 1.849
- C4=O5: 1.217
- C4-C6: 1.518
- C6-C7: 1.517
- C7-C8: 1.509
- C8=O9: 1.219
- C8-C10: 1.506
- C10-C11: 1.523
- C11=O12: 1.200
- C11-O13: 1.333

angle: value (degrees)
- C1-P2-C3: 101.4
- C1-P2-C4: 99.8
- C3-P2-C4: 98.3
- P2-C4-O5: 121.2
- P2-C4-C6: 118.3
- O5-C4-C6: 120.4
- C4-C6-C7: 110.4
- C6-C7-C8: 111.1
- C7-C8-O9: 120.6
- C7-C8-C10: 116.6
- O9-C8-C10: 122.8
- C8-C10-C11: 119.0
- C10-C11-O12: 120.6
- C10-C11-O13: 117.1

## CP(C)C(=O)CCC(=O)F

bond: length (Å)
- C1-P2: 1.828
- P2-C3: 1.842
- P2-C4: 1.853
- C4=O5: 1.214
- C4-C6: 1.522
- C6-C7: 1.516
- C7-C8: 1.496
- C8=O9: 1.184
- C8-F10: 1.347

angle: value (degrees)
- C1-P2-C3: 101.0
- C1-P2-C4: 97.9
- C3-P2-C4: 99.2
- P2-C4-O5: 121.8
- P2-C4-C6: 117.6
- O5-C4-C6: 120.5
- C4-C6-C7: 111.3
- C6-C7-C8: 111.1
- C7-C8-O9: 128.4
- C7-C8-F10: 111.1
- O9-C8-F10: 120.4

## CP(C)C(=O)CCC(=O)Oc1ccccc1

bond: length (Å)
- C1-P2: 1.842
- P2-C3: 1.828
- P2-C4: 1.854
- C4=O5: 1.215
- C4-C6: 1.520
- C6-C7: 1.516
- C7-C8: 1.505
- C8=O9: 1.201
- C8-O10: 1.355
- O10-C11: 1.395
- C11:C12: 1.386
- C12:C13: 1.389
- C13:C14: 1.392
- C14:C15: 1.390
- C15:C16: 1.391
- C16:C11: 1.384

angle: value (degrees)
- C1-P2-C3: 100.9
- C1-P2-C4: 99.4
- C3-P2-C4: 97.9
- P2-C4-O5: 121.5
- P2-C4-C6: 117.6
- O5-C4-C6: 120.8
- C4-C6-C7: 111.2
- C6-C7-C8: 110.6
- C7-C8-O9: 125.4
- C7-C8-O10: 110.6
- O9-C8-O10: 124.0
- C8-O10-C11: 116.9
- O10-C11-C12: 120.0
- O10-C11-C16: 118.1

## CP(C)C(=O)CCC(=O)c1ccc(Cl)cc1

bond: length (Å)
- C1-P2: 1.828
- P2-C3: 1.841
- P2-C4: 1.853
- C4=O5: 1.215
- C4-C6: 1.520
- C6-C7: 1.516
- C7-C8: 1.514
- C8=O9: 1.216
- C8-C10: 1.491
- C10:C11: 1.396
- C11:C12: 1.385
- C12:C13: 1.391
- C13-Cl14: 1.728
- C13:C15: 1.388
- C15:C16: 1.389
- C16:C10: 1.395

angle: value (degrees)
- C1-P2-C3: 101.0
- C1-P2-C4: 98.0
- C3-P2-C4: 100.1
- P2-C4-O5: 121.3
- P2-C4-C6: 117.7
- O5-C4-C6: 120.7
- C4-C6-C7: 111.3
- C6-C7-C8: 111.2
- C7-C8-O9: 120.8
- C7-C8-C10: 118.7
- O9-C8-C10: 120.6
- C8-C10-C11: 118.4
- C8-C10-C16: 122.3
- C11-C10-C16: 119.3

## CP(C)C(=O)CCC=O

bond: length (Å)
- C1-P2: 1.841
- P2-C3: 1.828
- P2-C4: 1.853
- C4=O5: 1.214
- C4-C6: 1.520
- C6-C7: 1.516
- C7-C8: 1.502
- C8=O9: 1.208

angle: value (degrees)
- C1-P2-C3: 100.9
- C1-P2-C4: 99.8
- C3-P2-C4: 98.0
- P2-C4-O5: 121.4
- P2-C4-C6: 117.6
- O5-C4-C6: 120.8
- C4-C6-C7: 111.3
- C6-C7-C8: 112.0
- C7-C8-O9: 123.8

## CS(=O)(=O)C(=O)CCC=O

bond: length (Å)
- C1-S2: 1.761
- S2=O3: 1.433
- S2=O4: 1.436
- S2-C5: 1.833
- C5=O6: 1.200
- C5-C7: 1.501
- C7-C8: 1.515
- C8-C9: 1.505
- C9=O10: 1.206

angle: value (degrees)
- C1-S2-O3: 109.4
- C1-S2-O4: 109.3
- C1-S2-C5: 102.7
- O3-S2-O4: 120.2
- O3-S2-C5: 107.8
- O4-S2-C5: 105.9
- S2-C5-O6: 119.4
- S2-C5-C7: 113.6
- O6-C5-C7: 126.9
- C5-C7-C8: 111.5
- C7-C8-C9: 112.4
- C8-C9-O10: 123.6